# Acidities of CC(=O)C=NCOC(F)(F)F, computed (gas phase, 298.15 K, ±0.5 kcal/mol)

ion formed: atom | deprotonation enthalpy (kcal/mol)
[CH2-]C(=O)C=NCOC(F)(F)F: C | 348.9